**Bond strengths, computed (isolated molecules, 298.15 K, some bonds left out, ±0.6 kcal/mol)**

**NC(=O)c1cc2ccc([N+](=O)[O-])cc2o1**

| bond | radicals formed | bond dissociation enthalpy (kcal/mol) |
| --- | --- | --- |
| C-N | [NH2] + O=[C]c1cc2ccc([N+](=O)[O-])cc2o1 | 102.3 |
| C-C | N[C]=O + O=[N+]([O-])c1ccc2c[c]oc2c1 | 109.2 |
| N-H | [NH]C(=O)c1cc2ccc([N+](=O)[O-])cc2o1 + [H] | 114.3 |
| C-H | NC(=O)c1[c]c2ccc([N+](=O)[O-])cc2o1 + [H] | 122.1 |
| C-H | NC(=O)c1cc2[c]cc([N+](=O)[O-])cc2o1 + [H] | 114.6 |
| C-H | NC(=O)c1cc2c[c]c([N+](=O)[O-])cc2o1 + [H] | 116.0 |
| C-H | NC(=O)c1cc2ccc([N+](=O)[O-])[c]c2o1 + [H] | 118.0 |
| C-N | NC(=O)c1cc2cc[c]cc2o1 + O=[N+][O-] | 73.4 |

**C=CC(CC(C)=O)C(=O)NCC(C)(C)C**

| bond | radicals formed | bond dissociation enthalpy (kcal/mol) |
| --- | --- | --- |
| C-C | [CH]=C + CC(=O)C[CH]C(=O)NCC(C)(C)C | 96.2 |
| C-C | C=C[CH]C(=O)NCC(C)(C)C + [CH2]C(C)=O | 68.5 |
| C-C | [CH2]C(C=C)C(=O)NCC(C)(C)C + C[C]=O | 86.3 |
| C-C | C=CC(C[C]=O)C(=O)NCC(C)(C)C + [CH3] | 85.8 |
| C-C | C=C[CH]CC(C)=O + CC(C)(C)CN[C]=O | 75.7 |
| C-N | C=CC([C]=O)CC(C)=O + CC(C)(C)C[NH] | 100.2 |
| C-N | C=CC(CC(C)=O)C([NH])=O + [CH2]C(C)(C)C | 99.6 |
| C-C | [CH2]NC(=O)C(C=C)CC(C)=O + C[C](C)C | 82.3 |
| C-C | C=CC(CC(C)=O)C(=O)NC[C](C)C + [CH3] | 88.9 |
| C-H | [CH]=CC(CC(C)=O)C(=O)NCC(C)(C)C + [H] | 111.5 |
| C-H | C=[C]C(CC(C)=O)C(=O)NCC(C)(C)C + [H] | 108.9 |
| C-H | C=C[C](CC(C)=O)C(=O)NCC(C)(C)C + [H] | 81.6 |
| C-H | C=CC([CH]C(C)=O)C(=O)NCC(C)(C)C + [H] | 92.4 |
| C-H | [CH2]C(=O)CC(C=C)C(=O)NCC(C)(C)C + [H] | 96.7 |
| N-H | C=CC(CC(C)=O)C(=O)[N]CC(C)(C)C + [H] | 108.0 |
| C-H | C=CC(CC(C)=O)C(=O)N[CH]C(C)(C)C + [H] | 95.3 |
| C-H | [CH2]C(C)(C)CNC(=O)C(C=C)CC(C)=O + [H] | 102.7 |

**C#CCC=CC(=O)OC**

| bond | radicals formed | bond dissociation enthalpy (kcal/mol) |
| --- | --- | --- |
| C-C | [C]#C + [CH2]C=CC(=O)OC | 108.3 |
| C-C | C#C[CH2] + [CH]=CC(=O)OC | 91.7 |
| C-C | [CH]=CCC#C + CO[C]=O | 107.2 |
| C-O | C#CCC=C[C]=O + C[O] | 100.0 |
| C-O | C#CCC=CC([O])=O + [CH3] | 87.8 |
| C-H | [C]#CCC=CC(=O)OC + [H] | 133.6 |
| C-H | C#C[CH]C=CC(=O)OC + [H] | 77.8 |
| C-H | C#CC[C]=CC(=O)OC + [H] | 111.0 |
| C-H | C#CCC=[C]C(=O)OC + [H] | 113.6 |
| C-H | C#CCC=CC(=O)O[CH2] + [H] | 99.0 |

**C=Cc1ccc(C(=O)c2nc3c(o2)CC3)[nH]1**

| bond | radicals formed | bond dissociation enthalpy (kcal/mol) |
| --- | --- | --- |
| C-C | [CH]=C + O=C(c1cc[c][nH]1)c1nc2c(o1)CC2 | 124.8 |
| C-C | C=Cc1cc[c][nH]1 + O=[C]c1nc2c(o1)CC2 | 114.5 |
| C-C | C=Cc1ccc([C]=O)[nH]1 + [c]1nc2c(o1)CC2 | 105.8 |
| C-H | [CH]=Cc1ccc(C(=O)c2nc3c(o2)CC3)[nH]1 + [H] | 111.4 |
| C-H | C=Cc1[c]cc(C(=O)c2nc3c(o2)CC3)[nH]1 + [H] | 119.6 |
| C-H | C=Cc1c[c]c(C(=O)c2nc3c(o2)CC3)[nH]1 + [H] | 120.6 |
| C-H | C=Cc1ccc(C(=O)c2nc3c(o2)[CH]C3)[nH]1 + [H] | 91.1 |
| C-H | C=Cc1ccc(C(=O)c2nc3c(o2)C[CH]3)[nH]1 + [H] | 97.0 |
| N-H | C=CC1=CC=C(C(=O)c2nc3c(o2)CC3)[N]1 + [H] | 98.1 |

**Cc1nc(C(N)=O)c[nH]1**

| bond | radicals formed | bond dissociation enthalpy (kcal/mol) |
| --- | --- | --- |
| C-C | [CH3] + NC(=O)c1c[nH][c]n1 | 110.6 |
| C-C | Cc1n[c]c[nH]1 + N[C]=O | 110.9 |
| C-N | Cc1nc([C]=O)c[nH]1 + [NH2] | 103.0 |
| C-H | [CH2]c1nc(C(N)=O)c[nH]1 + [H] | 90.3 |
| N-H | Cc1nc(C([NH])=O)c[nH]1 + [H] | 115.3 |
| C-H | Cc1nc(C(N)=O)[c][nH]1 + [H] | 121.9 |
| N-H | CC1=NC(C(N)=O)=C[N]1 + [H] | 94.9 |

**NC=CC=CCc1ccccc1**

| bond | radicals formed | bond dissociation enthalpy (kcal/mol) |
| --- | --- | --- |
| C-N | [NH2] + [CH]=CC=CCc1ccccc1 | 103.2 |
| C-C | [CH]=CN + [CH]=CCc1ccccc1 | 118.4 |
| C-C | [CH]=CC=CN + [CH2]c1ccccc1 | 89.5 |
| C-C | [CH2]C=CC=CN + [c]1ccccc1 | 81.4 |
| N-H | [NH]C=CC=CCc1ccccc1 + [H] | 80.8 |
| C-H | N[C]=CC=CCc1ccccc1 + [H] | 107.3 |
| C-H | NC=[C]C=CCc1ccccc1 + [H] | 103.8 |
| C-H | NC=C[C]=CCc1ccccc1 + [H] | 98.5 |
| C-H | NC=CC=[C]Cc1ccccc1 + [H] | 109.0 |
| C-H | NC=CC=C[CH]c1ccccc1 + [H] | 76.5 |
| C-H | NC=CC=CCc1[c]cccc1 + [H] | 112.5 |
| C-H | NC=CC=CCc1c[c]ccc1 + [H] | 112.4 |
| C-H | NC=CC=CCc1cc[c]cc1 + [H] | 112.8 |